# Reaction energies (calculated, gas phase, 298.15 K, ±3 kJ/mol)

reaction	type	reaction enthalpy (kJ/mol)	Gibbs energy of reaction (kJ/mol)	log10 K
CC(=O)NCC(CN)c1ccc(F)cc1 + O -> CC(=O)O + NCC(CN)c1ccc(F)cc1	hydrolysis of the C(=O)-N bond	33	23	-4.0
CC(=O)NCC(CN)c1ccc(F)cc1 + ClCl -> CC(=O)NCC(CN)c1ccc(F)c(Cl)c1 + Cl	chlorination of the aromatic ring	-110	-107	18.7
CC(=O)NCC(CN)c1ccc(F)cc1 + ClCl -> CC(=O)NCC(CN)c1ccc(F)cc1Cl + Cl	chlorination of the aromatic ring	-120	-117	20.5
CC(=O)NCC(CN)c1ccc(F)cc1 + O[N+](=O)[O-] -> CC(=O)NCC(CN)c1ccc(F)c([N+](=O)[O-])c1 + O	nitration of the aromatic ring with nitric acid	-99	-92	16.1
CC(=O)NCC(CN)c1ccc(F)cc1 + ClCl -> NCC(CNC(=O)CCl)c1ccc(F)cc1 + Cl	chlorination of a saturated carbon	-114	-107	18.8
CC(=O)NCC(CN)c1ccc(F)cc1 + ClCl -> CC(=O)NCC(c1ccc(F)cc1)C(N)Cl + Cl	chlorination of a saturated carbon	-146	-145	25.4
CC(=O)NCC(CN)c1ccc(F)cc1 + O[N+](=O)[O-] -> CC(=O)NCC(CN)c1ccc(F)cc1[N+](=O)[O-] + O	nitration of the aromatic ring with nitric acid	-106	-101	17.7
CC(C)(C)c1cc([N+](=O)[O-])n[nH]1 + ClCl -> CC(C)(CCl)c1cc([N+](=O)[O-])n[nH]1 + Cl	chlorination of a saturated carbon	-119	-116	20.3
CC(C)(C)c1cc([N+](=O)[O-])n[nH]1 + C -> CC + CC(C)c1cc([N+](=O)[O-])n[nH]1	exchange of groups with methane	22	15	-2.7
CC(C)(C)c1cc([N+](=O)[O-])n[nH]1 + ClCl -> CC(C)(C)c1[nH]nc([N+](=O)[O-])c1Cl + Cl	chlorination of the aromatic ring	-93	-89	15.6
CC(C)(C)c1cc([N+](=O)[O-])n[nH]1 + O[N+](=O)[O-] -> CC(C)(C)c1[nH]nc([N+](=O)[O-])c1[N+](=O)[O-] + O	nitration of the aromatic ring with nitric acid	-78	-69	12.1
CC(C)(C)c1cc([N+](=O)[O-])n[nH]1 + 3 [H][H] -> CC(C)(C)c1cc(N)n[nH]1 + 2 O	reduction of the nitro group with hydrogen	-472	-458	80.3
C=CC(O)Cc1ccccc1 + ClCl -> C=CC(O)Cc1ccc(Cl)cc1 + Cl	chlorination of the aromatic ring	-122	-120	21.0
C=CC(O)Cc1ccccc1 + O[N+](=O)[O-] -> C=CC(O)Cc1ccc([N+](=O)[O-])cc1 + O	nitration of the aromatic ring with nitric acid	-127	-121	21.2
C=CC(O)Cc1ccccc1 -> C=CC=Cc1ccccc1 + O	loss of water	16	-32	5.5
C=CC(O)Cc1ccccc1 -> C=CC(=O)Cc1ccccc1 + [H][H]	loss of hydrogen from the alcohol	60	24	-4.2
C=CC(O)Cc1ccccc1 + Br -> CC(Br)C(O)Cc1ccccc1	addition of hydrogen bromide to the C=C bond	-89	-41	7.2
C=CC(O)Cc1ccccc1 + C=CC=C -> OC(Cc1ccccc1)C1CC=CCC1	Diels-Alder reaction with 1,3-butadiene	-167	-104	18.3
C=CC(O)Cc1ccccc1 + [H][H] -> CCC(O)Cc1ccccc1	hydrogenation of the C=C bond	-132	-96	16.8
C=CC(O)Cc1ccccc1 + ClCl -> C=CC(O)(Cl)Cc1ccccc1 + Cl	chlorination of a saturated carbon	-143	-138	24.2
O=S(=O)(NC1CCSCC1)C1CCCN1 + ClCl -> O=S(=O)(NC1(Cl)CCSCC1)C1CCCN1 + Cl	chlorination of a saturated carbon	-131	-124	21.7
O=S(=O)(NC1CCSCC1)C1CCCN1 + OO -> O=S1CCC(NS(=O)(=O)C2CCCN2)CC1 + O	oxidation of the sulfur atom with hydrogen peroxide	-211	-207	36.2
O=S(=O)(NC1CCSCC1)C1CCCN1 + ClCl -> O=S(=O)(NC1CCSC(Cl)C1)C1CCCN1 + Cl	chlorination of a saturated carbon	-117	-111	19.5
CC(C)CC(=O)CC#N + [H][H] -> CC(C)CC(O)CC#N	hydrogenation of the C=O bond	-69	-31	5.5
CC(C)CC(=O)CC#N + ClCl -> CC(C)CC(=O)C(Cl)C#N + Cl	chlorination of a saturated carbon	-89	-86	15.0
CC(C)CC(=O)CC#N + C -> CC(C)CC=O + CCC#N	exchange of groups with methane	29	21	-3.7
CC(C)CC(=O)CC#N + C -> CC(=O)CC#N + CC(C)C	exchange of groups with methane	12	5	-0.8
CC(C)CC(=O)CC#N + C#N -> CC(C)CC(O)(C#N)CC#N	addition of hydrogen cyanide to the carbonyl group	-36	14	-2.4
CC(C)CC(=O)CC#N + O -> CC(C)CC(=O)CC(N)=O	addition of water to the C≡N bond	-84	-35	6.1
CC(C)CC(=O)CC#N + O -> CC(C)CC(O)(O)CC#N	hydration of the carbonyl group	-23	28	-4.9
CC(C)CC(=O)CC#N + CN -> CN=C(CC#N)CC(C)C + O	imine formation with methylamine	-6	0	-0.0
Fc1cccc2ccc(Cl)cc12 + ClCl -> Fc1cc(Cl)cc2ccc(Cl)cc12 + Cl	chlorination of the aromatic ring	-119	-117	20.6
Fc1cccc2ccc(Cl)cc12 + O[N+](=O)[O-] -> O=[N+]([O-])c1c(Cl)ccc2cccc(F)c12 + O	nitration of the aromatic ring with nitric acid	-82	-76	13.3
Fc1cccc2ccc(Cl)cc12 + ClCl -> Fc1c(Cl)ccc2ccc(Cl)cc12 + Cl	chlorination of the aromatic ring	-111	-109	19.1
Fc1cccc2ccc(Cl)cc12 + O[N+](=O)[O-] -> O=[N+]([O-])c1cc(F)c2cc(Cl)ccc2c1 + O	nitration of the aromatic ring with nitric acid	-122	-116	20.4